Calculated positions (Å), relaxed positions (Å), forces (eV/Å, ±0.009) and work on the way back, half of force times distance (eV), distorted molecules. Atoms in the order of the SMILES, hydrogens last

# C=C(C)/C=C\[C@H](C=O)[S@](C)=O

atom x y z x0 y0 z0 Fx Fy Fz work
C1 0.245 1.680 -2.885 0.335 1.714 -2.881 0.367 3.209 3.516 0.078
C2 -0.159 0.848 -1.912 -0.054 0.854 -1.925 0.991 2.029 1.961 0.045
C3 -0.401 -0.585 -2.179 -0.392 -0.566 -2.270 -6.050 4.113 -4.810 0.231
C4 -0.148 1.434 -0.518 -0.141 1.368 -0.556 -1.612 -5.359 -1.645 0.202
C5 -0.507 0.720 0.580 -0.443 0.773 0.612 1.239 2.106 -0.243 0.092
C6 -0.766 -0.663 0.882 -0.751 -0.651 0.892 -1.605 -1.189 1.812 -0.010
C7 -1.816 -0.857 2.122 -1.672 -0.854 2.071 3.365 1.447 1.281 0.212
O8 -1.713 -0.160 3.160 -1.721 -0.106 3.018 -1.000 -2.120 -3.022 0.161
S9 0.774 -1.768 1.218 0.769 -1.675 1.309 -4.670 1.182 8.315 0.445
C10 1.501 -0.467 2.544 1.558 -0.495 2.400 6.463 -4.252 -6.435 0.707
O11 1.579 -1.727 0.115 1.592 -1.733 0.083 4.625 0.479 -6.284 0.129
H12 0.273 1.346 -3.818 0.423 1.400 -3.911 0.254 -1.231 -3.993 0.171
H13 0.582 2.799 -2.732 0.577 2.741 -2.647 -0.904 -2.474 -0.040 0.072
H14 -0.242 -0.637 -3.282 -0.269 -0.726 -3.339 -0.384 -0.610 0.705 0.012
H15 -1.455 -0.931 -1.938 -1.429 -0.795 -2.019 1.073 0.586 -0.412 0.070
H16 0.196 -1.171 -1.754 0.258 -1.261 -1.737 5.093 -4.644 3.629 0.398
H17 0.028 2.429 -0.492 0.067 2.431 -0.485 0.593 2.918 0.490 0.016
H18 -0.420 1.319 1.451 -0.453 1.400 1.495 -0.216 0.364 1.030 0.041
H19 -1.195 -1.260 0.125 -1.133 -1.205 0.039 -0.459 -0.394 -1.180 0.026
H20 -2.374 -1.812 2.004 -2.284 -1.770 2.044 -0.361 0.700 0.486 0.008
H21 0.941 -0.281 3.290 0.876 -0.215 3.201 -4.242 1.735 4.948 -0.025
H22 1.844 0.250 1.815 1.853 0.369 1.808 -0.513 0.966 0.251 0.054
H23 2.524 -0.936 2.872 2.434 -0.998 2.801 -2.043 0.443 -0.361 0.091

Sum of the work: 3.228 eV. Energy above the relaxed shape: 3.104 eV

# C#CC/C=C/CO[C@H](C#CC)C=C

atom x y z x0 y0 z0 Fx Fy Fz work
C1 -4.723 1.285 2.536 -4.723 1.285 2.536 0.015 -0.015 -0.042 0.000
C2 -4.390 0.791 1.489 -4.390 0.791 1.489 0.027 0.023 0.075 0.000
C3 -3.975 0.194 0.223 -3.975 0.194 0.223 0.171 0.122 0.388 0.000
C4 -2.500 -0.091 0.117 -2.500 -0.091 0.117 -6.129 -2.033 -7.533 0.000
C5 -1.512 0.016 0.789 -1.606 0.146 1.071 1.330 5.156 13.313 2.150
C6 -0.147 -0.137 0.950 -0.147 -0.137 0.950 2.780 -1.036 -1.519 0.000
O7 0.140 -0.700 -0.312 0.140 -0.700 -0.312 1.911 -0.605 -0.743 0.000
C8 1.516 -1.003 -0.475 1.516 -1.003 -0.475 0.063 -0.097 -0.267 0.000
C9 2.347 0.213 -0.453 2.347 0.213 -0.453 -0.044 -0.020 0.001 0.000
C10 3.017 1.217 -0.453 3.017 1.217 -0.453 0.015 0.021 0.017 0.000
C11 3.829 2.429 -0.452 3.829 2.429 -0.452 -0.005 0.010 0.019 0.000
C12 1.656 -1.721 -1.784 1.656 -1.721 -1.784 0.056 -0.010 0.021 0.000
C13 2.151 -2.951 -1.886 2.151 -2.951 -1.886 -0.005 -0.008 -0.036 0.000
H14 -5.027 1.723 3.454 -5.027 1.723 3.454 0.001 -0.002 0.008 0.000
H15 -4.271 0.857 -0.593 -4.271 0.857 -0.593 0.104 -0.027 0.007 0.000
H16 -4.530 -0.735 0.070 -4.530 -0.735 0.070 0.103 0.002 0.001 0.000
H17 -2.172 -0.524 -0.819 -2.172 -0.524 -0.819 -0.862 -0.254 -0.994 0.000
H18 -1.923 0.581 2.013 -1.923 0.581 2.013 1.116 -1.337 -2.824 0.000
H19 0.424 0.789 1.088 0.424 0.789 1.088 -0.332 0.094 0.033 0.000
H20 0.165 -0.829 1.743 0.165 -0.829 1.743 -0.332 0.048 0.062 0.000
H21 1.840 -1.667 0.335 1.840 -1.667 0.335 0.003 -0.016 0.015 0.000
H22 3.941 2.819 -1.462 3.941 2.819 -1.462 -0.003 0.004 -0.002 0.000
H23 4.820 2.226 -0.052 4.820 2.226 -0.052 -0.001 -0.005 -0.002 0.000
H24 3.366 3.200 0.163 3.366 3.200 0.163 0.007 -0.013 -0.019 0.000
H25 1.327 -1.169 -2.655 1.327 -1.169 -2.655 0.009 -0.009 0.009 0.000
H26 2.246 -3.441 -2.844 2.246 -3.441 -2.844 -0.006 0.000 0.008 0.000
H27 2.477 -3.499 -1.012 2.477 -3.499 -1.012 0.005 0.004 0.004 0.000

Sum of the work: 2.150 eV. Energy above the relaxed shape: 2.600 eV

# NC[C@H]1C(=O)NC(=O)[C@@H]1c1ccco1

atom x y z x0 y0 z0 Fx Fy Fz work
N1 2.758 0.042 -0.959 2.744 0.065 -0.965 -3.025 2.390 0.206 0.048
C2 1.467 -0.135 -1.630 1.461 -0.124 -1.637 0.815 -1.500 -0.517 -0.009
C3 0.501 -0.799 -0.694 0.482 -0.795 -0.687 3.865 -0.144 1.510 -0.032
C4 1.103 -2.113 -0.135 1.030 -2.109 -0.159 -0.334 -1.305 -1.682 0.030
O5 1.681 -2.980 -0.820 1.637 -2.949 -0.778 -1.355 2.202 2.717 0.121
N6 0.650 -2.173 1.236 0.709 -2.181 1.181 3.342 -4.112 -4.441 0.237
C7 0.199 -1.074 1.687 0.145 -1.026 1.700 -3.469 5.654 2.558 0.246
O8 -0.270 -0.871 2.808 -0.236 -0.889 2.831 0.919 -0.293 -1.224 0.004
C9 0.216 0.008 0.507 0.157 0.012 0.577 -2.250 -0.141 2.270 0.146
C10 -1.078 0.806 0.478 -1.078 0.821 0.512 1.288 -0.875 0.180 -0.004
C11 -1.377 2.103 0.681 -1.333 2.146 0.644 1.481 3.470 0.011 0.107
C12 -2.820 2.319 0.498 -2.745 2.304 0.459 3.131 -1.346 0.254 0.123
C13 -3.202 1.085 0.233 -3.234 1.063 0.229 -3.875 -3.685 -1.004 0.105
O14 -2.199 0.086 0.208 -2.233 0.142 0.254 -1.378 2.246 0.161 0.090
H15 3.275 -0.743 -0.901 3.261 -0.806 -0.968 1.891 -3.153 0.007 0.086
H16 3.282 0.760 -1.371 3.309 0.740 -1.459 0.769 0.930 -0.567 0.026
H17 1.499 -0.776 -2.548 1.531 -0.722 -2.550 0.215 0.706 0.457 0.022
H18 1.050 0.816 -1.854 1.061 0.853 -1.908 -0.138 0.899 -0.479 0.029
H19 -0.340 -1.064 -1.176 -0.442 -1.036 -1.218 -3.082 -0.949 -1.708 0.180
H20 0.927 -2.959 1.758 0.918 -2.986 1.750 0.005 -0.882 1.024 0.008
H21 0.980 0.683 0.796 1.000 0.671 0.792 1.036 0.573 -0.090 0.007
H22 -0.642 3.000 0.807 -0.607 2.910 0.857 -1.279 -2.172 -0.034 0.075
H23 -3.352 3.219 0.551 -3.315 3.216 0.497 -0.653 0.767 0.073 -0.015
H24 -4.257 0.661 0.039 -4.219 0.679 0.043 2.082 0.720 0.320 0.047

Sum of the work: 1.675 eV. Energy above the relaxed shape: 1.663 eV